# Conformers (calculated, isolated molecules, atoms numbered as in the SMILES, hydrogens last, machine-learned potential, ±0.1 kcal/mol)

## CC(=O)[C@@H]1C[C@H]([N+](=O)[O-])C(=O)O1

conformer  shape                               relative energy (kcal/mol)
1          C1-C2-C4-C5 136°; C5-C6-N7-O8 121°  0.00
2          C1-C2-C4-C5 96°; C5-C6-N7-O8 134°   1.22
3          C1-C2-C4-C5 -61°; C5-C6-N7-O8 160°  3.93
4          C1-C2-C4-C5 -74°; C5-C6-N7-O8 -42°  4.59

## C[C@@H]1C(=O)NC(=O)[C@@H]1Cc1ccccc1

conformer  shape                                   relative energy (kcal/mol)
1          C6-C8-C9-C10 172°; C8-C9-C10-C11 125°   0.00
2          C6-C8-C9-C10 168°; C8-C9-C10-C11 127°   0.73
3          C6-C8-C9-C10 -56°; C8-C9-C10-C11 -112°  1.15
4          C6-C8-C9-C10 67°; C8-C9-C10-C11 80°     1.67

## C[C@@H]1C(=O)NC(=O)[C@H]1Cc1ccccc1

conformer  shape                                  relative energy (kcal/mol)
1          C6-C8-C9-C10 68°; C8-C9-C10-C11 -81°   0.00
2          C6-C8-C9-C10 -179°; C8-C9-C10-C11 75°  0.14

## CCc1nnc(/C=N/O)c(/C=N/c2ncn[nH]2)c1N

conformer  shape                                                                                                                                relative energy (kcal/mol)
1          C1-C2-C3-N4 0°; N5-C6-C7-N8 158°; C7-N8-O9-H26 -180°; C6-C10-C11-N12 172°; C11-N12-C13-N14 -10°; hydrogen bond N19-H···N12 1.93 Å    0.00
2          C1-C2-C3-N4 100°; N5-C6-C7-N8 -158°; C7-N8-O9-H26 -180°; C6-C10-C11-N12 -174°; C11-N12-C13-N14 5°; hydrogen bond N19-H···N12 1.93 Å  0.11
3          C1-C2-C3-N4 -99°; N5-C6-C7-N8 -157°; C7-N8-O9-H26 -180°; C6-C10-C11-N12 -174°; C11-N12-C13-N14 6°; hydrogen bond N19-H···N12 1.93 Å  0.17